Isomers (computed, gas phase, 298.15 K, ±0.008 eV)

C6H7NO2

isomer: ΔH relative to the lowest isomer listed (eV)
C=C(C#N)CO/C=C\O: 0.000
C=C(C#N)CO/C=C/O: 0.174

C6H9FO3

O=C(CF)C[C@@H](O)[C@@H]1CO1: 0.000
O=C(CF)C[C@@H](O)[C@H]1CO1: 0.019

C9H14

C[C@@H]1C[C@H]1/C=C/C1CC1: 0.000
C[C@@H]1C[C@@H]1/C=C/C1CC1: 0.012
C[C@@H]1C[C@H]1/C=C\C1CC1: 0.036
C[C@@H]1C[C@@H]1/C=C\C1CC1: 0.062